## Calculated conformers (gas phase, atoms numbered as in the SMILES, hydrogens last, machine-learned potential, ±0.1 kcal/mol)

### CN([C@H](S)C(C)(C)C)[C@]1(NC(=O)CC#Cn2ccnn2)CCCN1

conformer: shape | energy above the lowest (kcal/mol)
1: C1-N2-C3-S4 39°; N2-C3-S4-H29 146°; N2-C3-C5-C6 -176°; C1-N2-C9-N10 -75°; N2-C9-N10-C11 172°; hydrogen bond N24-H···O12 2.10 Å | 0.00
2: C1-N2-C3-S4 39°; N2-C3-S4-H29 145°; N2-C3-C5-C6 -177°; C1-N2-C9-N10 -76°; N2-C9-N10-C11 173°; hydrogen bond N24-H···O12 2.12 Å | 0.06
3: C1-N2-C3-S4 37°; N2-C3-S4-H29 123°; N2-C3-C5-C6 -56°; C1-N2-C9-N10 -62°; N2-C9-N10-C11 -80° | 5.21
4: C1-N2-C3-S4 36°; N2-C3-S4-H29 124°; N2-C3-C5-C6 -57°; C1-N2-C9-N10 -63°; N2-C9-N10-C11 -80° | 5.25

### CN(C)C#C[C@H]1C[N@@]1C

1: differs in other angles | 0.00
2: differs in other angles | 0.09

### CN(C)C#C[C@H]1Cc2c(Cl)noc21

1: differs in other angles | 0.00
2: differs in other angles | 0.00